Reaction energies, computed (isolated molecules, 298.15 K, ±0.04 eV):

reaction: type | ΔH (eV) | ΔG (eV)
C=Cc1ccc2cccc(-c3ccccc3)c2c1 + O[N+](=O)[O-] → C=Cc1ccc2cccc(-c3ccccc3)c2c1[N+](=O)[O-] + O: nitration of the aromatic ring with nitric acid | -0.916 | -0.833
C=Cc1ccc2cccc(-c3ccccc3)c2c1 + C → C=C + Cc1ccc2cccc(-c3ccccc3)c2c1: exchange of groups with methane | 0.340 | 0.275
C=Cc1ccc2cccc(C#N)c2c1 + C → C#N + C=Cc1ccc2cccc(C)c2c1: exchange of groups with methane | 0.413 | 0.396
C=Cc1ccc2cccc(C#N)c2c1 + C=CC=C → N#Cc1cccc2ccc(C3CC=CCC3)cc12: Diels-Alder reaction with 1,3-butadiene | -1.627 | -0.978
C=Cc1ccc2cccc(C(C)=O)c2c1 + C#N → C=Cc1ccc2cccc(C(C)(O)C#N)c2c1: addition of hydrogen cyanide to the carbonyl group | -0.362 | 0.143
C=Cc1ccc2cccc(C(C)=O)c2c1 + ClCl → C=Cc1ccc2cccc(C(=O)CCl)c2c1 + Cl: chlorination of a saturated carbon | -1.064 | -1.032
C=Cc1ccc2cccc(C(N)=O)c2c1 + O → CC(O)c1ccc2cccc(C(N)=O)c2c1: addition of water to the C=C bond | -0.426 | 0.062
C=Cc1ccc2cccc(C(N)=O)c2c1 + C → C=C + Cc1ccc2cccc(C(N)=O)c2c1: exchange of groups with methane | 0.310 | 0.254
C=Cc1ccc2cccc(C=C)c2c1 + O → C=Cc1ccc2cccc(C(C)O)c2c1: addition of water to the C=C bond | -0.407 | 0.084
C=Cc1ccc2cccc(C=C)c2c1 + ClCl → C=Cc1cc2c(C=C)cccc2cc1Cl + Cl: chlorination of the aromatic ring | -1.218 | -1.187
C=Cc1ccc2cccc(F)c2c1 + O → OCCc1ccc2cccc(F)c2c1: addition of water to the C=C bond | -0.311 | 0.179
C=Cc1ccc2cccc(F)c2c1 + C=CC=C → Fc1cccc2ccc(C3CC=CCC3)cc12: Diels-Alder reaction with 1,3-butadiene | -1.619 | -0.972
C=Cc1ccc2cccc(N(C)C)c2c1 + O[N+](=O)[O-] → C=Cc1cc([N+](=O)[O-])c2cccc(N(C)C)c2c1 + O: nitration of the aromatic ring with nitric acid | -1.170 | -1.109
C=Cc1ccc2cccc(N(C)C)c2c1 + O[N+](=O)[O-] → C=Cc1ccc2c([N+](=O)[O-])ccc(N(C)C)c2c1 + O: nitration of the aromatic ring with nitric acid | -1.210 | -1.151
C=Cc1ccc2cccc(N)c2c1 + C → C=C + Cc1ccc2cccc(N)c2c1: exchange of groups with methane | 0.318 | 0.264
C=Cc1ccc2cccc(N)c2c1 + O[N+](=O)[O-] → C=Cc1ccc2cccc(N)c2c1[N+](=O)[O-] + O: nitration of the aromatic ring with nitric acid | -1.003 | -0.923